Calculated positions (Å), molecules relaxed and distorted. Atoms in the order of the SMILES, hydrogens last

NC(=O)[C@@H]1C(=O)NC(=O)[C@@H]1CO

1.34 eV higher:
Positions:
N1 0.53 -1.35 2.29
C2 0.09 -0.16 1.66
O3 0.48 0.92 2.12
C4 -0.66 -0.31 0.34
C5 -0.55 -1.62 -0.30
O6 -0.48 -2.69 0.10
N7 -0.50 -1.37 -1.64
C8 -0.43 0.00 -2.00
O9 -0.48 0.44 -3.11
C10 -0.45 0.77 -0.72
C11 0.83 1.58 -0.62
O12 0.67 2.71 0.10
H13 0.30 -2.27 1.89
H14 0.95 -1.28 3.11
H15 -1.66 -0.26 0.74
H16 -0.47 -2.04 -2.38
H17 -1.29 1.43 -0.75
H18 1.63 0.99 -0.42
H19 0.86 1.99 -1.69
H20 0.54 2.42 1.06

Relaxed:
Positions:
N1 0.50 -1.34 2.27
C2 0.17 -0.19 1.67
O3 0.43 0.90 2.15
C4 -0.66 -0.31 0.39
C5 -0.52 -1.63 -0.35
O6 -0.48 -2.75 0.12
N7 -0.50 -1.35 -1.69
C8 -0.50 0.01 -1.99
O9 -0.48 0.46 -3.11
C10 -0.47 0.78 -0.69
C11 0.81 1.63 -0.65
O12 0.70 2.75 0.19
H13 0.24 -2.23 1.86
H14 0.98 -1.29 3.15
H15 -1.70 -0.29 0.74
H16 -0.47 -2.06 -2.40
H17 -1.31 1.49 -0.70
H18 1.66 1.00 -0.38
H19 0.97 2.01 -1.66
H20 0.61 2.40 1.09

FCCO[SiH2]c1ccc(C(F)(F)F)cc1

3.94 eV higher:
Positions:
F1 0.82 2.82 -0.19
C2 1.58 3.04 1.00
C3 1.88 1.57 1.53
O4 2.79 0.85 0.62
Si5 2.42 0.17 -0.76
C6 0.65 -0.52 -0.71
C7 0.31 -1.65 -0.14
C8 -0.97 -2.30 0.06
C9 -2.04 -1.58 -0.32
C10 -3.40 -1.95 -0.17
F11 -4.24 -1.63 -1.21
F12 -3.52 -3.39 -0.21
F13 -3.88 -1.58 0.85
C14 -1.80 -0.48 -1.07
C15 -0.55 0.25 -1.16
H16 1.04 3.62 1.72
H17 2.76 3.54 0.64
H18 2.38 1.68 2.46
H19 0.86 1.02 1.76
H20 3.19 -0.96 -1.03
H21 2.35 1.12 -1.86
H22 1.15 -2.26 0.36
H23 -1.11 -3.23 0.53
H24 -2.71 0.04 -1.60
H25 -0.43 1.05 -1.60

Relaxed:
Positions:
F1 0.92 2.94 -0.18
C2 1.67 3.04 0.99
C3 1.91 1.65 1.53
O4 2.75 0.90 0.69
Si5 2.31 0.20 -0.73
C6 0.58 -0.50 -0.63
C7 0.35 -1.73 0.00
C8 -0.93 -2.25 0.11
C9 -2.00 -1.54 -0.42
C10 -3.40 -2.07 -0.26
F11 -4.18 -1.73 -1.29
F12 -3.43 -3.40 -0.16
F13 -3.99 -1.58 0.84
C14 -1.80 -0.32 -1.05
C15 -0.51 0.20 -1.15
H16 1.10 3.64 1.70
H17 2.60 3.53 0.74
H18 2.40 1.74 2.50
H19 0.95 1.15 1.67
H20 3.28 -0.89 -0.93
H21 2.37 1.15 -1.86
H22 1.18 -2.30 0.40
H23 -1.10 -3.21 0.58
H24 -2.64 0.23 -1.46
H25 -0.36 1.15 -1.63

FC(F)(F)[C@@H]1C[C@@H]2CCC[C@H]1C2

9.92 eV higher:
Positions:
F1 -1.18 0.53 -3.15
C2 -0.05 0.57 -2.42
F3 0.79 -0.66 -2.51
F4 0.96 1.28 -3.04
C5 -0.14 1.14 -0.81
C6 1.17 0.98 -0.21
C7 0.57 0.67 1.36
C8 0.81 -0.81 1.68
C9 0.22 -1.75 0.56
C10 -0.98 -1.16 0.00
C11 -1.29 0.33 -0.06
C12 -0.82 0.79 1.23
H13 -0.57 1.94 -1.13
H14 1.60 2.18 -0.07
H15 1.86 0.60 -0.46
H16 1.08 1.17 2.24
H17 1.89 -1.07 1.50
H18 0.30 -1.24 2.47
H19 1.15 -1.58 -0.65
H20 0.23 -2.71 0.80
H21 -1.31 -1.83 -1.08
H22 -1.69 -1.61 0.53
H23 -2.17 0.57 -0.31
H24 -1.41 0.31 2.02
H25 -1.08 1.86 1.37

Relaxed:
Positions:
F1 -1.09 0.45 -3.05
C2 0.07 0.51 -2.37
F3 0.62 -0.71 -2.46
F4 0.88 1.34 -3.05
C5 -0.15 0.99 -0.97
C6 1.12 1.04 -0.09
C7 0.64 0.63 1.32
C8 0.88 -0.86 1.58
C9 0.33 -1.72 0.44
C10 -1.05 -1.27 -0.04
C11 -1.20 0.26 -0.12
C12 -0.88 0.86 1.25
H13 -0.52 2.01 -1.11
H14 1.54 2.05 -0.08
H15 1.90 0.38 -0.46
H16 1.11 1.22 2.10
H17 1.95 -1.05 1.70
H18 0.40 -1.13 2.53
H19 1.02 -1.69 -0.40
H20 0.28 -2.77 0.75
H21 -1.28 -1.73 -1.00
H22 -1.82 -1.61 0.66
H23 -2.21 0.50 -0.46
H24 -1.42 0.37 2.06
H25 -1.11 1.93 1.27

CC(C)(C)/C=N/C[SiH3]

Relaxed:
Positions:
C1 0.58 -0.11 -2.13
C2 1.08 0.15 -0.71
C3 2.06 1.33 -0.73
C4 1.77 -1.09 -0.15
C5 -0.10 0.54 0.13
N6 -0.47 -0.09 1.17
C7 -1.67 0.38 1.84
Si8 -3.04 -0.88 1.58
H9 0.07 0.76 -2.53
H10 1.42 -0.35 -2.78
H11 -0.11 -0.96 -2.14
H12 2.44 1.54 0.27
H13 1.57 2.24 -1.10
H14 2.90 1.11 -1.38
H15 2.62 -1.34 -0.78
H16 2.13 -0.91 0.86
H17 1.09 -1.93 -0.12
H18 -0.65 1.44 -0.21
H19 -2.00 1.36 1.50
H20 -1.46 0.44 2.91
H21 -2.65 -2.20 2.12
H22 -3.32 -1.01 0.13
H23 -4.27 -0.42 2.26

1.49 eV higher:
Positions:
C1 0.59 -0.10 -2.12
C2 1.08 0.21 -0.69
C3 2.10 1.28 -0.74
C4 1.79 -1.09 -0.21
C5 -0.05 0.45 0.16
N6 -0.49 -0.06 1.19
C7 -1.77 0.41 1.83
Si8 -3.09 -0.86 1.54
H9 0.04 0.73 -2.60
H10 1.45 -0.41 -2.74
H11 -0.15 -0.93 -2.16
H12 2.42 1.55 0.23
H13 1.58 2.26 -1.09
H14 2.89 1.12 -1.38
H15 2.59 -1.27 -0.83
H16 2.12 -0.86 0.80
H17 1.09 -1.91 -0.11
H18 -0.58 1.47 -0.21
H19 -2.01 1.35 1.49
H20 -1.46 0.42 3.02
H21 -2.68 -2.24 2.19
H22 -3.34 -1.01 0.16
H23 -4.28 -0.37 2.24

N#C[C@@](O)(COC(F)(F)F)C(N)=O

1.16 eV higher:
Positions:
N1 2.54 -0.73 1.38
C2 1.91 -0.06 0.66
C3 1.08 0.60 -0.29
O4 1.76 0.97 -1.38
C5 -0.07 -0.37 -0.90
O6 -0.70 -1.03 0.27
C7 -1.54 -2.04 -0.13
F8 -0.93 -2.98 -0.64
F9 -2.15 -2.45 0.95
F10 -2.42 -1.64 -0.93
C11 0.37 1.78 0.31
N12 -0.40 1.58 1.38
O13 0.58 2.94 -0.09
H14 1.73 1.93 -1.35
H15 -0.82 0.09 -1.57
H16 0.44 -1.18 -1.47
H17 -0.60 0.56 1.73
H18 -0.84 2.36 1.89

Relaxed:
Positions:
N1 2.53 -0.73 1.43
C2 1.88 -0.17 0.65
C3 1.02 0.54 -0.32
O4 1.76 0.99 -1.40
C5 -0.03 -0.42 -0.88
O6 -0.72 -1.03 0.22
C7 -1.55 -2.04 -0.11
F8 -0.90 -3.05 -0.70
F9 -2.11 -2.48 0.99
F10 -2.50 -1.64 -0.96
C11 0.37 1.77 0.38
N12 -0.39 1.54 1.44
O13 0.61 2.87 -0.09
H14 1.71 1.96 -1.35
H15 -0.73 0.14 -1.50
H16 0.48 -1.17 -1.48
H17 -0.58 0.60 1.75
H18 -0.81 2.32 1.92

COOC(=O)CC(C)(C)C

Relaxed:
Positions:
C1 -1.38 -0.17 -3.82
O2 -1.63 0.57 -2.64
O3 -1.27 -0.28 -1.54
C4 0.04 -0.10 -1.19
O5 0.82 0.57 -1.80
C6 0.32 -0.88 0.07
C7 0.44 0.02 1.32
C8 0.58 -0.89 2.53
C9 1.67 0.92 1.21
C10 -0.81 0.88 1.47
H11 -0.31 -0.36 -3.94
H12 -1.95 -1.10 -3.82
H13 -1.73 0.47 -4.62
H14 1.25 -1.42 -0.08
H15 -0.49 -1.60 0.22
H16 -0.29 -1.53 2.64
H17 1.46 -1.53 2.43
H18 0.70 -0.30 3.44
H19 2.58 0.32 1.11
H20 1.76 1.52 2.11
H21 1.62 1.58 0.35
H22 -0.75 1.47 2.39
H23 -1.71 0.26 1.53
H24 -0.93 1.57 0.64

7.84 eV higher:
Positions:
C1 -1.39 -0.27 -3.92
O2 -1.76 0.67 -2.57
O3 -1.21 -0.21 -1.57
C4 0.07 -0.20 -1.18
O5 1.06 0.58 -1.72
C6 0.30 -0.75 0.03
C7 0.47 -0.03 1.40
C8 0.55 -0.86 2.51
C9 1.67 0.89 1.09
C10 -0.66 0.87 1.65
H11 -0.33 -0.29 -3.94
H12 -1.80 -1.03 -3.71
H13 -1.67 0.42 -4.69
H14 1.24 -1.27 -0.06
H15 -0.43 -1.60 0.18
H16 -0.20 -1.70 2.44
H17 1.52 -1.39 2.47
H18 0.67 -0.37 3.53
H19 2.47 0.45 1.03
H20 1.60 1.66 2.18
H21 1.54 1.42 0.30
H22 -0.74 1.43 2.35
H23 -1.70 0.21 1.61
H24 -0.97 1.56 0.54

C#CC/C=C/C=N/C(F)(F)F

0.69 eV higher:
Positions:
C1 2.40 0.27 3.55
C2 1.30 0.14 3.08
C3 -0.03 0.00 2.48
C4 -0.02 0.37 1.03
C5 -0.54 -0.53 0.08
C6 -0.47 0.02 -1.33
N7 -0.93 -0.74 -2.25
C8 -0.88 -0.26 -3.58
F9 -0.34 0.96 -3.74
F10 -0.16 -1.10 -4.33
F11 -2.11 -0.21 -4.08
H12 3.37 0.38 3.97
H13 -0.39 -1.02 2.61
H14 -0.72 0.65 3.02
H15 0.39 1.35 0.78
H16 -0.90 -1.40 0.26
H17 -0.04 1.00 -1.54

Relaxed:
Positions:
C1 2.40 0.27 3.55
C2 1.30 0.14 3.08
C3 -0.03 0.00 2.48
C4 -0.02 0.37 1.03
C5 -0.49 -0.41 0.06
C6 -0.47 0.02 -1.33
N7 -0.93 -0.74 -2.25
C8 -0.88 -0.26 -3.58
F9 -0.34 0.96 -3.74
F10 -0.16 -1.10 -4.33
F11 -2.11 -0.21 -4.08
H12 3.37 0.38 3.97
H13 -0.39 -1.02 2.61
H14 -0.72 0.65 3.02
H15 0.39 1.35 0.78
H16 -0.90 -1.40 0.26
H17 -0.04 1.00 -1.54